## Calculated reaction energies (gas phase, 298.15 K, machine-learned potential, ±0.02 eV)

reaction: type; reaction enthalpy (eV)
CC(C)CC(O)(O)CN -> CC(C)CC(O)=CN + water (O): loss of water; 0.661